## Geometry, computed (isolated molecules, Å, at the energy minimum)

### CC[C@H]1C[C@]2(Cc3ccc4[nH]cnc4c3CN)CCCC[C@H]12, C19H27N3

49
CC[C@H]1C[C@]2(Cc3ccc4[nH]cnc4c3CN)CCCC[C@H]12
C -1.0880 -1.0278 0.9837
H -1.0895 0.6842 -4.2031
H -2.9227 -3.5470 -0.4792
H 2.1368 -1.2660 1.5070
H -3.0256 -1.1446 0.0664
H -1.4511 0.0480 -1.5015
H 2.6660 2.0088 -0.5562
H -2.3314 0.6507 1.3502
H -0.1170 4.4384 1.6457
H 2.1946 1.5202 1.0563
H 0.6457 -1.6021 3.9902
H 1.2411 4.0105 -0.4128
N 1.4812 -1.6857 3.4242
C -1.0061 2.8357 0.5108
C -0.7584 1.3748 0.1092
N -0.5288 -5.0435 0.2641
H 0.3728 0.3667 -5.1347
H 1.2552 -6.0548 0.8634
C 1.4155 3.4306 0.4983
C -1.2592 1.1087 -1.3315
H 0.2065 2.5488 -2.0690
C 1.8286 2.0044 0.1470
C -2.0981 -3.0572 0.0186
C 0.1128 -3.0896 1.0515
C 0.0624 -1.7206 1.3616
C -0.0366 0.9477 -4.3093
C 0.1498 1.4785 -1.8515
C 0.7164 0.6887 -3.0114
C 0.6893 1.1825 -0.4342
H 0.2964 2.8402 2.2398
H 1.6595 -2.6773 3.3182
C -1.2634 0.4503 1.2257
C -2.1415 -1.7108 0.3303
C -0.9395 -3.7330 0.3927
H 0.6736 -0.3758 -2.7636
H 1.1009 -0.0432 2.2061
H 0.0148 2.0021 -4.5831
N 1.1367 -3.9918 1.3210
C 0.1373 3.4259 1.3287
H 2.2251 3.9255 1.0363
H 1.7734 0.9381 -3.1393
H -2.1147 1.6925 -1.6734
H -1.1248 3.4476 -0.3878
H -1.9524 2.8990 1.0546
H -1.0348 -5.7957 -0.1634
C 0.7101 -5.1261 0.8358
H -0.7912 0.7424 2.1662
H 0.9398 0.1179 -0.3977
C 1.2327 -1.1166 2.0992

Rotational constants (GHz): 0.428, 0.198, 0.169

### C=C/C=C/N(C)COC, C7H13NO

22
C=C/C=C/N(C)COC
C -0.0139 -0.3109 0.6781
H 1.3441 -0.9017 -3.3036
C -0.7728 -1.8689 -1.0178
H 1.8590 0.4085 2.3931
H 1.7159 -1.6764 -1.7482
C 1.3445 2.4012 2.7689
H -0.0796 -2.5355 -0.4951
C 1.0232 -1.0103 -2.2722
H 0.7147 -1.0769 0.9193
H -0.6036 1.6972 1.0060
C 1.1650 1.2139 2.1739
H 1.0388 -0.0346 -1.7830
H -1.7130 -2.3844 -1.2018
H -1.5082 1.0279 -1.2266
H 2.1621 2.5666 3.4541
H -2.4837 0.6837 0.2124
H 0.6747 3.2294 2.5792
H -2.7067 -0.2738 -1.2624
C -1.9746 0.2317 -0.6381
C 0.1017 0.9101 1.2393
N -1.0082 -0.7365 -0.1733
O -0.2794 -1.5604 -2.3024

Rotational constants (GHz): 3.107, 0.772, 0.689